## Geometry (computed, gas phase, Å, at the energy minimum)

19
C7H9NS2
C 0.463 0.194 0.676
H -1.923 -2.194 -1.681
S 0.169 -1.626 -2.747
H -0.634 -0.074 2.512
H 0.385 -2.947 -2.750
H 1.657 -1.338 -0.228
C -0.703 1.953 1.812
C -0.320 0.621 1.746
C -1.037 -1.633 -1.396
H 1.294 -1.613 1.482
C 0.895 -1.235 0.542
H -1.305 2.306 2.639
S -0.480 -2.351 0.156
C 0.372 2.453 -0.127
H -1.319 -0.591 -1.253
H 1.415 0.863 -1.135
H 0.633 3.202 -0.864
N -0.372 2.871 0.896
C 0.812 1.141 -0.281
SMILES: SCSCc1ccncc1

41
C16H18N4O3
O -0.994 -0.233 1.035
C 4.280 3.478 -4.680
H -3.896 -0.372 3.517
N 0.406 2.759 -3.589
H 0.616 -0.045 2.312
C 1.101 1.539 -1.749
H -1.619 -0.378 2.983
C 2.443 1.700 -2.004
H -4.877 -2.621 3.409
H -1.970 -2.661 1.022
C -4.110 -0.819 2.538
C -1.859 -0.796 1.986
H 5.269 3.718 -5.042
C 1.711 2.972 -3.916
H -5.057 -0.423 2.180
C 0.660 -1.986 1.380
C -4.142 -2.334 2.656
C -1.729 -2.309 2.030
C 1.244 0.198 0.310
O -3.132 -0.386 1.600
C 3.141 3.951 -5.388
N 0.119 2.063 -2.535
H 3.283 4.546 -6.282
H 4.928 2.345 -2.981
H -0.058 -2.342 3.381
N 1.902 3.719 -5.037
H 3.191 1.270 -1.359
C 2.768 2.453 -3.140
H -2.732 -3.948 3.016
H -2.489 -2.532 4.026
C -0.286 -2.670 2.361
N 0.563 0.835 -0.678
O 2.458 0.142 0.400
C 0.366 -0.491 1.341
H -0.151 -3.752 2.337
H -4.461 -2.756 1.701
H -0.446 0.818 -0.629
H 0.513 -2.392 0.376
C 4.096 2.728 -3.556
H 1.704 -2.131 1.651
C -2.754 -2.857 3.014
SMILES: O=C(Nc1cc2cccnc2nn1)[C@@H]1CC[C@H]2CCCO[C@@H]2O1

19
C7H10O2
H 1.299 -0.323 0.347
H -1.984 1.149 -1.659
H 0.616 2.147 -1.439
O -0.028 1.576 -1.868
C 1.886 -2.934 0.224
H 2.770 -2.314 0.300
O 0.694 2.662 0.663
C -1.066 1.064 0.288
H -1.518 2.722 -1.003
C -1.209 1.679 -1.108
C -0.007 1.774 1.093
H -0.209 -3.029 0.126
C -0.800 -0.415 0.257
H -1.665 -1.064 0.170
H -2.006 1.230 0.827
C 0.664 -2.391 0.206
H 2.030 -4.002 0.160
C 0.423 -0.961 0.282
H 0.109 1.428 2.134
SMILES: C=C/C=C/[C@@H](C=O)CO